# Vibrations, calculated (gas phase, harmonic)

## C[C@@H]1CCN[C@](N)(OCc2cccc3cccnc23)C1, C16H21N3O

Harmonic vibrations (cm^-1): 20, 34, 43, 107, 126, 145, 161, 177, 212, 228, 239, 260, 287, 313, 328, 374, 391, 413, 422, 436, 474, 476, 484, 505, 515, 535, 542, 562, 629, 636, 651, 740, 767, 783, 804, 809, 823, 827, 837, 870, 871, 881, 918, 929, 954, 968, 977, 989, 999, 1004, 1010, 1024, 1040, 1046, 1060, 1084, 1088, 1113, 1124, 1143, 1149, 1181, 1190, 1198, 1227, 1246, 1262, 1266, 1282, 1288, 1305, 1332, 1342, 1343, 1360, 1374, 1388, 1402, 1404, 1407, 1413, 1429, 1459, 1473, 1485, 1491, 1496, 1499, 1504, 1506, 1507, 1539, 1625, 1639, 1643, 1662, 3001, 3023, 3025, 3035, 3054, 3056, 3066, 3075, 3099, 3102, 3105, 3105, 3162, 3176, 3179, 3191, 3204, 3207, 3511, 3518, 3614
Zero-point energy: 927 kJ/mol
Entropy at 298.15 K (vibrations below 60 cm^-1 counted as 60): 547.8 J/(mol K)
Rotational constants (GHz): 0.874, 0.165, 0.147

## C#CCOC(=N)CNC(C)=O, C7H10N2O2

Harmonic vibrations (cm^-1): 24, 35, 44, 67, 79, 116, 144, 245, 284, 314, 319, 335, 425, 471, 534, 538, 618, 642, 648, 684, 707, 860, 891, 924, 997, 1001, 1022, 1029, 1056, 1066, 1123, 1154, 1265, 1267, 1297, 1333, 1390, 1407, 1451, 1460, 1479, 1497, 1502, 1552, 1723, 1764, 2190, 3058, 3069, 3074, 3112, 3129, 3137, 3159, 3465, 3511, 3664
Zero-point energy: 439 kJ/mol
Entropy at 298.15 K (vibrations below 60 cm^-1 counted as 60): 469.1 J/(mol K)
Rotational constants (GHz): 3.901, 0.398, 0.387

## CP(C)COC(=O)/C=C\c1ccc(F)cc1, C12H14FO2P

Harmonic vibrations (cm^-1): 28, 36, 44, 55, 78, 90, 135, 170, 193, 199, 217, 228, 257, 266, 272, 347, 387, 400, 420, 428, 508, 520, 584, 634, 644, 683, 718, 728, 744, 752, 774, 783, 832, 838, 843, 850, 882, 903, 938, 954, 962, 972, 982, 991, 1031, 1034, 1114, 1170, 1178, 1234, 1256, 1269, 1279, 1315, 1318, 1325, 1330, 1345, 1423, 1444, 1464, 1470, 1471, 1481, 1484, 1551, 1634, 1655, 1678, 1778, 3032, 3036, 3049, 3105, 3124, 3126, 3126, 3129, 3154, 3184, 3184, 3199, 3214, 3218
Zero-point energy: 615 kJ/mol
Entropy at 298.15 K (vibrations below 60 cm^-1 counted as 60): 547.2 J/(mol K)
Rotational constants (GHz): 0.582, 0.366, 0.271